# Calculated conformers of CS(=O)(=O)C(=O)CCC(=O)C(=O)O (isolated molecules, atoms numbered as in the SMILES, hydrogens last, from a machine-learned potential, ±0.4 kJ/mol)

conformer  shape                                                                                                                         energy above the lowest (kJ/mol)
1          C1-S2-C5-O6 -4°; S2-C5-C7-C8 -180°; C5-C7-C8-C9 68°; C7-C8-C9-O10 8°; C8-C9-C11-O12 0°; hydrogen bond O13-H···O10 2.04 Å      0.0
2          C1-S2-C5-O6 -4°; S2-C5-C7-C8 41°; C5-C7-C8-C9 57°; C7-C8-C9-O10 6°; C8-C9-C11-O12 -4°; hydrogen bond O13-H···O10 2.05 Å       2.4
3          C1-S2-C5-O6 -26°; S2-C5-C7-C8 -87°; C5-C7-C8-C9 -64°; C7-C8-C9-O10 -93°; C8-C9-C11-O12 -1°; hydrogen bond O13-H···O10 2.03 Å  6.8
4          C1-S2-C5-O6 5°; S2-C5-C7-C8 93°; C5-C7-C8-C9 180°; C7-C8-C9-O10 2°; C8-C9-C11-O12 2°; hydrogen bond O13-H···O10 2.04 Å        7.4